One bond to hydrogen stretched or pressed, calculated positions (Å) and forces (kcal/mol/Å, ±0.2). Atoms in the order of the SMILES, hydrogens last

molecule                     bond    relaxed length (Å)  length (Å)  force on H, away from its neighbour (kcal/mol/Å)  energy above the relaxed shape (kcal/mol)
CC=C=CCC(C)(C)C              C8–H20  1.092               0.960       145.6                                             8.4
COc1cc(Cc2ccccc2)n[nH]1      C1–H17  1.085               1.193       -63.2                                             3.8
O=C1OC[C@H]1CO               C5–H10  1.088               1.002       86.7                                              3.5
COBCS(C)(=O)=O               C4–H14  1.090               1.308       -91.6                                             12.2
C=C/C=C/c1ccc(N)cc1          N9–H20  1.007               1.107       -77.0                                             4.3
CCC[N+](=O)[O-]              C2–H11  1.091               1.417       -101.8                                            22.5
NC(=O)C1C=CC=C1              C6–H13  1.079               1.187       -65.6                                             3.9
C[Si](C)(C)CC[C@H](Br)B(O)O  C4–H18  1.092               1.418       -102.9                                            22.8

CC=C=CCC(C)(C)C

{"atoms": ["C", "C", "C", "C", "C", "C", "C", "C", "C", "H", "H", "H", "H", "H", "H", "H", "H", "H", "H", "H", "H", "H", "H", "H", "H"],
 "positions": [[3.625, -0.97, 0.759], [2.421, -1.553, 1.443], [1.238, -0.992, 1.448], [0.052, -0.437, 1.426], [-0.976, -0.702, 0.359], [-1.262, 0.492, -0.57], [-1.773, 1.686, 0.232], [0.002, 0.883, -1.328], [-2.336, 0.063, -1.566], [4.016, -1.663, 0.015], [3.374, -0.036, 0.262], [4.422, -0.778, 1.477], [2.548, -2.495, 1.965], [-0.209, 0.256, 2.219], [-0.645, -1.547, -0.248], [-1.915, -0.995, 0.838], [-2.668, 1.422, 0.798], [-2.028, 2.509, -0.437], [-1.02, 2.048, 0.932], [0.342, 0.139, -1.83], [0.785, 1.213, -0.645], [-0.208, 1.696, -2.025], [-2.577, 0.879, -2.248], [-1.999, -0.787, -2.162], [-3.253, -0.228, -1.05]],
 "forces": [[-0.7, 0.1, 0.2], [0.3, 0.1, -0.2], [-0.6, 0.2, 0.1], [0.2, -0.4, -0.1], [0.6, -0.1, -0.1], [-1.3, 2.9, 1.4], [-0.1, -0.6, 0.0], [-47.8, 107.7, 71.6], [-0.1, 0.0, 0.3], [0.3, -0.2, -0.3], [0.1, 0.0, 0.1], [0.2, 0.1, 0.1], [0.0, -0.1, 0.1], [0.1, 0.2, 0.2], [0.0, -0.2, 0.1], [-0.2, -0.1, 0.0], [-0.3, 0.1, 0.3], [0.0, 0.0, 0.1], [-0.1, 0.0, -0.2], [51.0, -113.2, -76.1], [-1.2, 2.0, 1.1], [-0.7, 1.6, 1.8], [0.0, 0.1, -0.2], [0.0, -0.2, -0.1], [0.3, 0.0, -0.2]]}

COc1cc(Cc2ccccc2)n[nH]1

{"atoms": ["C", "O", "C", "C", "C", "C", "C", "C", "C", "C", "C", "C", "N", "N", "H", "H", "H", "H", "H", "H", "H", "H", "H", "H", "H", "H"],
 "positions": [[-3.058, 0.308, -2.75], [-2.195, 1.437, -2.795], [-1.404, 1.55, -1.719], [-1.249, 0.815, -0.566], [-0.232, 1.506, 0.141], [0.366, 1.144, 1.462], [1.038, -0.207, 1.438], [0.644, -1.224, 2.304], [1.267, -2.469, 2.27], [2.293, -2.709, 1.366], [2.693, -1.698, 0.495], [2.068, -0.459, 0.531], [0.201, 2.568, -0.522], [-0.534, 2.576, -1.664], [-2.478, -0.613, -2.692], [-3.727, 0.374, -1.892], [-3.689, 0.33, -3.762], [-1.765, -0.081, -0.273], [-0.409, 1.147, 2.231], [1.086, 1.921, 1.719], [-0.155, -1.04, 3.011], [0.949, -3.248, 2.949], [2.779, -3.675, 1.337], [3.492, -1.878, -0.211], [2.373, 0.324, -0.153], [-0.407, 3.299, -2.348]],
 "forces": [[-29.4, 2.4, -48.9], [-2.1, -1.0, -2.1], [0.1, -0.6, 1.1], [-0.1, 0.0, 0.0], [0.2, 0.2, 0.0], [-0.6, 0.2, 0.2], [0.0, -0.4, 0.1], [-0.1, 0.5, 0.0], [0.2, -0.5, 0.0], [0.2, -0.7, 0.2], [0.3, -0.4, -0.1], [0.2, 0.8, -0.6], [-0.1, -0.1, -0.3], [0.2, 1.1, -0.8], [-0.6, -0.1, -1.9], [-1.3, 0.5, -1.6], [33.3, -1.3, 53.7], [-0.1, -0.2, -0.1], [0.3, -0.1, 0.0], [0.0, 0.0, 0.0], [0.0, -0.1, 0.1], [0.1, 0.2, -0.1], [-0.3, 0.5, 0.1], [-0.3, 0.1, 0.3], [-0.2, -0.2, 0.3], [0.0, -0.7, 0.7]]}

O=C1OC[C@H]1CO

{"atoms": ["O", "C", "O", "C", "C", "C", "O", "H", "H", "H", "H", "H", "H"],
 "positions": [[-2.154, -1.05, -0.396], [-1.16, -0.473, -0.698], [-1.024, 0.579, -1.552], [0.402, 0.711, -1.23], [0.31, -0.502, -0.3], [0.552, -0.288, 1.181], [-0.144, 0.842, 1.67], [1.003, 0.595, -2.125], [0.582, 1.657, -0.732], [0.782, -1.321, -0.632], [0.272, -1.193, 1.724], [1.608, -0.098, 1.361], [-1.072, 0.613, 1.761]],
 "forces": [[-0.1, -0.2, -0.3], [0.2, 1.7, 1.0], [-0.6, 0.0, -0.6], [-0.5, -0.2, 1.1], [-39.3, 67.7, 27.4], [-1.8, 1.7, -0.1], [0.3, -0.1, 0.7], [0.2, -0.1, -0.2], [0.0, 0.3, 0.0], [41.1, -70.7, -28.9], [0.1, -0.2, 0.1], [0.4, 0.1, 0.0], [0.0, -0.1, -0.1]]}

COBCS(C)(=O)=O

{"atoms": ["C", "O", "B", "C", "S", "C", "O", "O", "H", "H", "H", "H", "H", "H", "H", "H", "H"],
 "positions": [[-0.581, 2.631, -0.455], [0.033, 1.435, 0.018], [-0.564, 0.669, 0.945], [0.167, -0.677, 1.352], [-0.074, -1.881, 0.074], [1.073, -1.407, -1.182], [-1.403, -1.681, -0.441], [0.313, -3.174, 0.555], [-1.503, 2.831, 0.087], [-0.798, 2.511, -1.513], [0.116, 3.452, -0.321], [-1.6, 1.005, 1.43], [-0.272, -1.144, 2.232], [1.456, -0.551, 1.538], [0.878, -2.074, -2.019], [2.084, -1.55, -0.811], [0.893, -0.373, -1.46]],
 "forces": [[-0.6, -0.7, -0.3], [-0.8, 0.2, 0.5], [5.2, 1.6, -0.7], [77.8, 8.9, 10.8], [6.2, -1.3, -0.8], [-0.7, 0.0, -1.1], [0.0, 0.9, 1.5], [-1.0, 0.0, 0.0], [0.1, 0.1, -0.1], [-0.1, 0.1, 0.1], [0.4, 0.3, 0.2], [-0.4, -0.6, 0.4], [4.0, 0.0, 1.7], [-90.2, -9.3, -12.7], [0.0, 0.2, 0.1], [-0.2, -0.1, 0.2], [0.1, -0.3, 0.3]]}

C=C/C=C/c1ccc(N)cc1

{"atoms": ["C", "C", "C", "C", "C", "C", "C", "C", "N", "C", "C", "H", "H", "H", "H", "H", "H", "H", "H", "H", "H", "H"],
 "positions": [[2.843, -1.871, 3.298], [1.739, -1.986, 2.549], [1.292, -0.982, 1.605], [0.179, -1.125, 0.862], [-0.36, -0.181, -0.113], [0.222, 1.063, -0.386], [-0.323, 1.922, -1.323], [-1.474, 1.568, -2.034], [-2.053, 2.46, -2.938], [-2.067, 0.335, -1.768], [-1.515, -0.519, -0.824], [3.475, -0.994, 3.229], [3.138, -2.645, 3.99], [1.124, -2.876, 2.637], [1.902, -0.09, 1.519], [-0.393, -2.04, 0.985], [1.112, 1.372, 0.145], [0.143, 2.881, -1.511], [-2.625, 2.022, -3.64], [-1.341, 3.178, -3.389], [-2.964, 0.044, -2.3], [-1.99, -1.474, -0.633]],
 "forces": [[0.6, 0.6, -0.1], [-0.5, -0.4, -0.1], [-0.1, -0.1, 0.2], [0.2, 0.2, -0.2], [-0.2, -0.8, 0.3], [0.2, 0.4, 0.5], [0.2, 0.1, 0.0], [2.1, 2.0, -1.7], [45.5, 49.4, -26.7], [-0.7, -1.1, 0.0], [-0.1, 0.4, 0.0], [-0.2, -0.2, 0.1], [0.0, -0.1, 0.0], [0.2, 0.2, 0.0], [0.0, 0.1, -0.1], [-0.1, -0.1, 0.1], [0.1, -0.1, -0.1], [-0.1, -0.2, -0.1], [1.3, 0.9, -2.1], [-48.7, -51.5, 30.1], [0.1, 0.2, -0.1], [0.2, 0.2, -0.1]]}

CCC[N+](=O)[O-]

{"atoms": ["C", "C", "C", "N", "O", "O", "H", "H", "H", "H", "H", "H", "H"],
 "positions": [[0.915, 1.09, 0.465], [-0.057, 0.674, -0.628], [-0.29, -0.825, -0.666], [-0.848, -1.285, 0.643], [-0.187, -2.074, 1.3], [-1.927, -0.821, 0.977], [0.523, 0.846, 1.453], [1.092, 2.162, 0.434], [1.874, 0.584, 0.353], [-1.016, 1.174, -0.499], [0.444, 1.045, -1.901], [0.626, -1.387, -0.81], [-1.031, -1.099, -1.413]],
 "forces": [[3.0, 1.4, -7.2], [30.1, 21.6, -71.3], [3.1, 1.9, -7.9], [0.5, 0.2, 2.3], [-0.5, 0.5, -0.8], [-0.4, 0.4, -0.2], [-1.7, -0.8, -0.4], [-0.1, 0.1, 0.3], [-0.2, 0.1, 0.1], [2.6, 2.1, -6.3], [-36.8, -27.4, 90.9], [0.1, -0.1, 0.2], [0.3, 0.1, 0.4]]}

NC(=O)C1C=CC=C1

{"atoms": ["N", "C", "O", "C", "C", "C", "C", "C", "H", "H", "H", "H", "H", "H", "H"],
 "positions": [[0.549, 0.547, -1.948], [0.848, 1.188, -0.789], [1.259, 2.329, -0.749], [0.602, 0.379, 0.485], [-0.793, 0.65, 0.991], [-1.46, -0.512, 1.107], [-0.579, -1.614, 0.707], [0.619, -1.116, 0.344], [0.09, -0.344, -1.928], [0.536, 1.092, -2.791], [1.347, 0.724, 1.204], [-1.159, 1.642, 1.197], [-2.581, -0.642, 1.476], [-0.856, -2.657, 0.717], [1.477, -1.677, 0.011]],
 "forces": [[0.3, 0.4, -0.5], [-0.1, -0.4, -0.1], [0.1, 0.4, 0.1], [-0.6, -0.8, 0.5], [-2.2, 0.9, 0.8], [-57.6, -6.7, 19.0], [-1.0, -1.1, 0.3], [-0.9, 0.3, 0.1], [-0.2, -0.3, 0.1], [0.0, 0.0, 0.2], [0.1, 0.2, 0.1], [0.2, 0.1, -0.1], [61.9, 7.2, -20.4], [0.0, -0.1, 0.1], [0.2, -0.1, 0.0]]}

C[Si](C)(C)CC[C@H](Br)B(O)O

{"atoms": ["C", "Si", "C", "C", "C", "C", "C", "Br", "B", "O", "O", "H", "H", "H", "H", "H", "H", "H", "H", "H", "H", "H", "H", "H", "H", "H", "H"],
 "positions": [[-0.535, 2.686, -1.027], [0.666, 1.258, -0.908], [1.548, 1.036, -2.541], [1.912, 1.593, 0.443], [-0.267, -0.324, -0.511], [-1.04, -0.271, 0.81], [-1.674, -1.615, 1.118], [-2.908, -1.44, 2.659], [-0.685, -2.78, 1.543], [-1.086, -4.066, 1.737], [0.628, -2.477, 1.717], [-1.288, 2.507, -1.796], [-1.054, 2.849, -0.083], [-0.014, 3.61, -1.281], [2.243, 0.197, -2.499], [0.84, 0.844, -3.349], [2.119, 1.929, -2.804], [2.803, 0.5, 0.595], [1.425, 1.759, 1.404], [2.505, 2.48, 0.214], [0.459, -1.141, -0.482], [-0.957, -0.544, -1.333], [-1.818, 0.492, 0.759], [-0.374, 0.0, 1.631], [-2.337, -1.915, 0.307], [-2.038, -4.177, 1.701], [1.13, -3.24, 2.014]],
 "forces": [[0.8, 1.0, 1.6], [2.9, -7.0, -2.0], [-0.6, 0.9, 0.1], [52.2, -65.3, 7.7], [-0.3, 0.4, 0.1], [0.3, 0.2, 0.4], [-0.2, -0.2, 0.3], [0.0, 0.0, -0.1], [0.9, 0.8, -0.1], [-1.1, -0.7, 0.0], [-0.3, -0.4, 0.1], [0.3, -0.5, -0.2], [-0.2, 0.1, 0.0], [-0.2, 0.3, -0.1], [0.2, -0.2, 0.2], [0.2, 0.1, 0.1], [-0.1, -0.2, -0.1], [-64.5, 79.5, -10.6], [4.2, -5.0, 2.1], [5.1, -4.4, 0.9], [0.3, 0.4, 0.0], [-0.1, 0.0, -0.2], [-0.1, 0.0, -0.1], [-0.1, -0.1, -0.1], [0.1, 0.0, 0.0], [0.6, 0.1, 0.1], [-0.2, 0.3, -0.1]]}